# Conformers, calculated (isolated molecules, atoms numbered as in the SMILES, hydrogens last, ±0.4 kJ/mol)

## C/N=C(/CBr)CC#N

conformer: shape | energy above the lowest (kJ/mol)
1: N2-C3-C4-Br5 -115°; N2-C3-C6-C7 -82° | 0.0
2: N2-C3-C4-Br5 -118°; N2-C3-C6-C7 62° | 1.5

## C/N=C(\CBr)CC#N

1: N2-C3-C4-Br5 -97°; N2-C3-C6-C7 -123° | 0.0
2: N2-C3-C4-Br5 83°; N2-C3-C6-C7 -138° | 7.7

## FNC(=S)N[SiH3]

1: F1-N2-C3-S4 -159°; N2-C3-N5-Si6 175° | 0.0
2: F1-N2-C3-S4 -152°; N2-C3-N5-Si6 4° | 14.3
3: F1-N2-C3-S4 -10°; N2-C3-N5-Si6 178° | 27.7
4: F1-N2-C3-S4 2°; N2-C3-N5-Si6 -21° | 37.7

## C=C[C@H](OC(C)=N)C(F)(F)F

1: C1-C2-C3-O4 -1°; C2-C3-O4-C5 97°; C3-O4-C5-C6 179°; C2-C3-C8-F9 61° | 0.0
2: C1-C2-C3-O4 -5°; C2-C3-O4-C5 121°; C3-O4-C5-C6 178°; C2-C3-C8-F9 -60° | 0.6
3: C1-C2-C3-O4 -128°; C2-C3-O4-C5 129°; C3-O4-C5-C6 178°; C2-C3-C8-F9 176° | 0.9
4: C1-C2-C3-O4 118°; C2-C3-O4-C5 86°; C3-O4-C5-C6 178°; C2-C3-C8-F9 60° | 5.7
5: C1-C2-C3-O4 -4°; C2-C3-O4-C5 142°; C3-O4-C5-C6 -13°; C2-C3-C8-F9 -179° | 23.6

## C[C@H]1CC[C@H]2CO[C@@H]3[C@@H](C[C@H]3[Si](C)(C)C)[C@@H]2N1

conformer: shape; energy above the lowest (kJ/mol)
1: C10-C11-Si12-C13 -68°; 0.0
2: C10-C11-Si12-C13 51°; 11.4
3: C10-C11-Si12-C13 58°; 12.3
4: C10-C11-Si12-C13 54°; 19.7

## C[C@H]1CC[C@H]2CO[C@@H]3[C@@H](C[C@@H]3[Si](C)(C)C)[C@H]2N1

1: C10-C11-Si12-C13 73°; 0.0
2: C10-C11-Si12-C13 -158°; 14.3
3: C10-C11-Si12-C13 83°; 20.4
4: C10-C11-Si12-C13 -43°; 26.9